## Calculated bonds broken and formed (gas phase, 298.15 K, bond dissociation enthalpies in kJ/mol, ±2 kJ/mol)

CC(=O)C1(Br)CCC(C#N)C1 + chlorine (ClCl) → CC(=O)C1(Br)CCC(Cl)(C#N)C1 + hydrogen chloride (Cl); broken C-H in CC(=O)C1(Br)CCC(C#N)C1 371.2, Cl-Cl in chlorine (ClCl) 242.0; formed C-Cl in CC(=O)C1(Br)CCC(Cl)(C#N)C1 286.9, H-Cl in hydrogen chloride (Cl) 431.1; ΔH 613.2 - 718.0 = -104.8 kJ/mol

CSC1CCC(NC(C)=O)CC1 + hydrogen ([H][H]) → methylthiocyclohexane (CSC1CCCCC1) + acetamide (CC(N)=O); broken C-N in CSC1CCC(NC(C)=O)CC1 403.9, H-H in hydrogen ([H][H]) 435.4; formed C-H in methylthiocyclohexane (CSC1CCCCC1) 415.0, N-H in acetamide (CC(N)=O) 466.9; ΔH 839.3 - 881.9 = -42.6 kJ/mol